**Computed conformers of C=C[C@H](N/C=C\N)c1ccc([N+](=O)[O-])cc1 (gas phase, atoms numbered as in the SMILES, hydrogens last, ±0.4 kJ/mol)**

conformer: shape | energy above the lowest (kJ/mol)
1: C1-C2-C3-N4 -119°; C2-C3-N4-C5 171°; C3-N4-C5-C6 158°; C5-C6-N7-H24 -150°; C2-C3-C8-C9 98° | 0.0
2: C1-C2-C3-N4 9°; C2-C3-N4-C5 174°; C3-N4-C5-C6 146°; C5-C6-N7-H24 -149°; C2-C3-C8-C9 -105° | 2.9
3: C1-C2-C3-N4 -125°; C2-C3-N4-C5 66°; C3-N4-C5-C6 162°; C5-C6-N7-H24 43°; C2-C3-C8-C9 78° | 3.4
4: C1-C2-C3-N4 -120°; C2-C3-N4-C5 172°; C3-N4-C5-C6 -156°; C5-C6-N7-H24 17°; C2-C3-C8-C9 -90° | 7.9